Enthalpies of homolysis of CC(C)CSCCc1ccccc1 (computed, gas phase, 298.15 K, machine-learned potential, ±2 kJ/mol)

bond: radicals formed, enthalpy of homolysis (kJ/mol)
- C-C: [CH2]SCC(C)C + benzyl radical ([CH2]c1ccccc1), 294.5
- C-S: CC(C)C[S] + [CH2]Cc1ccccc1, 311.8
- C-S: [CH2]C(C)C + [S]CCc1ccccc1, 312.3
- C-C: isopropyl radical (C[CH]C) + [CH2]SCCc1ccccc1, 339.1
- C-H: CC(C)CSC[CH]c1ccccc1 + hydrogen atom ([H]), 362.3
- C-C: methyl radical ([CH3]) + C[CH]CSCCc1ccccc1, 366.8
- C-H: CC(C)[CH]SCCc1ccccc1 + hydrogen atom ([H]), 389.3
- C-H: CC(C)CS[CH]Cc1ccccc1 + hydrogen atom ([H]), 392.9
- C-H: C[C](C)CSCCc1ccccc1 + hydrogen atom ([H]), 399.1
- C-H: [CH2]C(C)CSCCc1ccccc1 + hydrogen atom ([H]), 425.0
- C-C: [CH2]CSCC(C)C + phenyl radical ([c]1ccccc1), 429.5
- C-H: CC(C)CSCCc1c[c]ccc1 + hydrogen atom ([H]), 470.9
- C-H: CC(C)CSCCc1[c]cccc1 + hydrogen atom ([H]), 471.6
- C-H: CC(C)CSCCc1cc[c]cc1 + hydrogen atom ([H]), 472.4